## Geometry and vibrations (computed, gas phase, Å, at the energy minimum)

### FCCO[SiH2]S, C2H7FOSSi

13
C2H7FOSSi
O -1.01 -0.23 0.55
F 1.18 0.45 -1.22
H -0.72 -0.01 3.02
S 0.85 2.02 1.78
H 1.11 -0.94 1.69
H -0.68 0.99 -1.75
C -0.70 -0.87 -0.67
H 0.03 -0.40 -2.63
Si 0.04 0.07 1.77
H 1.62 1.82 0.70
C -0.09 0.08 -1.66
H -0.01 -1.70 -0.50
H -1.62 -1.27 -1.09

Frequencies (harmonic, cm-1): 50, 85, 118, 198, 258, 282, 335, 498, 525, 546, 737, 765, 829, 894, 922, 949, 954, 1087, 1139, 1189, 1273, 1322, 1405, 1438, 1500, 1504, 2254, 2293, 2707, 3028, 3068, 3093, 3134
Zero-point energy: 2.503 eV
Entropy at 298.15 K (vibrations below 60 cm^-1 counted as 60): 376.6 J/(mol K)
Rotational constants (GHz): 3.323, 1.570, 1.170

### CC(=O)NC(=N)Cc1ccc(C)cc1, C11H14N2O

28
C11H14N2O
C 0.76 0.61 1.59
H -2.64 0.47 3.74
C 1.65 0.19 -1.81
H 0.93 -1.20 -0.48
H -0.27 0.20 3.43
C 1.87 1.09 -0.63
C -1.56 1.14 2.01
C -2.76 1.17 2.91
C -0.53 1.66 -0.12
N 1.18 -1.09 -1.44
H -2.91 2.16 3.33
C 0.69 1.13 0.31
O 1.03 -2.08 -3.49
N 1.89 0.59 -2.99
H 1.70 0.20 1.95
H 0.55 -3.43 -0.58
H 1.70 -0.16 -3.66
H -3.67 0.90 2.37
H -2.57 2.08 0.36
H 0.46 -4.20 -2.18
H -0.60 2.07 -1.12
H 2.10 2.08 -1.03
C 0.85 -2.12 -2.29
C -0.35 0.61 2.43
H 2.75 0.74 -0.08
C 0.22 -3.31 -1.61
C -1.63 1.67 0.72
H -0.86 -3.18 -1.62

Frequencies (harmonic, cm-1): 24, 28, 30, 34, 45, 99, 115, 148, 209, 277, 309, 363, 377, 408, 414, 454, 509, 517, 557, 600, 642, 651, 676, 728, 779, 826, 858, 861, 905, 936, 962, 990, 994, 995, 1015, 1030, 1042, 1059, 1066, 1126, 1131, 1198, 1203, 1227, 1245, 1273, 1313, 1334, 1351, 1381, 1407, 1419, 1444, 1476, 1477, 1496, 1496, 1503, 1532, 1555, 1623, 1666, 1714, 1772, 3041, 3048, 3055, 3108, 3124, 3128, 3131, 3162, 3168, 3168, 3181, 3185, 3480, 3606
Zero-point energy: 6.353 eV
Entropy at 298.15 K (vibrations below 60 cm^-1 counted as 60): 506.4 J/(mol K)
Rotational constants (GHz): 1.208, 0.374, 0.330

### CS[C@@H]1CC[C@H]([S@](C)=O)CC1, C8H16OS2

27
C8H16OS2
H 0.55 -3.61 -1.47
S 1.89 -1.84 -0.50
C -0.64 1.09 -0.05
H -1.97 -0.12 -1.23
C 0.57 -1.50 0.71
C 0.90 -0.21 1.44
H 0.59 -2.33 1.42
H -1.04 -2.31 -0.50
H 0.14 3.85 0.53
H -0.28 -0.27 -1.67
H -1.56 -1.36 0.88
H -1.02 4.72 -0.50
O -2.23 2.42 -1.70
H -1.62 3.60 0.76
C 0.76 1.03 0.55
C -0.96 -0.18 -0.83
C -0.82 -1.41 0.07
H 2.29 -3.90 -1.57
H 1.91 -0.26 1.85
H 0.97 1.92 1.14
H 1.45 -4.16 -0.03
S -0.84 2.48 -1.19
H 0.21 -0.11 2.29
H -1.39 1.24 0.74
C 1.49 -3.54 -0.93
C -0.83 3.79 0.04
H 1.49 0.99 -0.26

Frequencies (harmonic, cm-1): 39, 45, 62, 152, 160, 170, 177, 207, 239, 286, 298, 347, 357, 362, 396, 460, 467, 579, 695, 715, 748, 794, 798, 845, 902, 916, 945, 951, 962, 974, 983, 1028, 1051, 1088, 1098, 1104, 1109, 1170, 1196, 1207, 1252, 1306, 1310, 1321, 1331, 1346, 1357, 1371, 1382, 1391, 1395, 1456, 1473, 1474, 1485, 1491, 1491, 1497, 1506, 3016, 3016, 3024, 3037, 3041, 3043, 3045, 3047, 3083, 3087, 3092, 3111, 3129, 3145, 3151, 3159
Zero-point energy: 6.320 eV
Entropy at 298.15 K (vibrations below 60 cm^-1 counted as 60): 471.6 J/(mol K)
Rotational constants (GHz): 1.834, 0.421, 0.392

### CS[C@@H]1CC[C@@H]([S@](C)=O)CC1, C8H16OS2

27
C8H16OS2
C 3.09 1.30 2.15
H 3.61 1.47 3.08
H 1.89 -0.21 0.24
H 0.59 0.92 -1.78
H -0.37 1.71 1.01
C 0.01 -1.04 0.87
C -0.57 -1.26 -0.52
H -2.87 -2.27 -2.11
H -1.30 -2.07 -0.49
H 1.15 2.18 0.26
C -3.23 -1.29 -2.43
H 0.48 -1.95 1.24
H 3.72 0.73 1.46
H -2.05 0.30 -0.41
C 0.41 1.38 0.32
H -3.91 -0.88 -1.68
H 0.22 -1.56 -1.21
S -1.87 -0.15 -2.73
C 1.03 0.09 0.85
H 2.78 2.25 1.72
O 2.18 -1.02 2.97
H -0.79 -0.78 1.57
C -1.21 0.02 -1.05
S 1.65 0.30 2.54
C -0.20 1.16 -1.07
H -3.77 -1.40 -3.37
H -0.68 2.08 -1.41

Frequencies (harmonic, cm-1): 43, 57, 67, 123, 153, 183, 199, 213, 221, 233, 289, 337, 346, 375, 407, 448, 458, 488, 698, 737, 756, 802, 806, 864, 907, 912, 945, 960, 968, 974, 1003, 1026, 1045, 1072, 1100, 1116, 1121, 1167, 1203, 1235, 1248, 1301, 1306, 1316, 1330, 1338, 1359, 1376, 1378, 1383, 1396, 1455, 1475, 1477, 1486, 1491, 1494, 1499, 1507, 3012, 3017, 3024, 3029, 3032, 3037, 3045, 3046, 3087, 3090, 3092, 3108, 3132, 3146, 3153, 3160
Zero-point energy: 6.316 eV
Entropy at 298.15 K (vibrations below 60 cm^-1 counted as 60): 474.9 J/(mol K)
Rotational constants (GHz): 2.339, 0.354, 0.321

### N#C[C@H]1CNc2cc(O)ccc2C[C@H]1CCO, C13H16N2O2

33
C13H16N2O2
C -3.47 -0.45 1.47
C 1.24 -0.26 0.27
H -5.68 0.56 1.26
C 0.21 1.44 -1.37
H 0.04 2.12 -0.52
C -1.82 0.31 -0.64
H -3.51 1.47 -1.31
C 0.03 -1.20 0.20
H -1.80 -1.60 2.14
O 3.60 0.86 1.43
H 1.08 0.47 1.07
H 4.44 1.32 1.50
C -3.95 0.39 0.48
N -0.99 0.70 -1.71
C 1.42 0.56 -1.02
N 2.07 -0.99 -3.03
H 0.14 -1.93 1.01
C -1.32 -0.57 0.34
C 2.49 -1.07 0.60
O -5.22 0.89 0.49
C 3.78 -0.28 0.59
H 2.26 1.24 -0.86
H -1.52 1.19 -2.41
C -3.13 0.78 -0.56
C -2.17 -0.92 1.38
H 2.59 -1.89 -0.12
H 4.59 -0.90 0.97
C 1.76 -0.30 -2.15
H 2.36 -1.52 1.58
H 0.08 -1.76 -0.74
H 4.04 0.03 -0.42
H -4.11 -0.75 2.30
H 0.48 2.05 -2.23

Frequencies (harmonic, cm-1): 40, 61, 65, 106, 119, 145, 154, 219, 221, 265, 279, 289, 300, 321, 335, 360, 381, 405, 425, 471, 488, 538, 556, 568, 624, 643, 651, 727, 736, 772, 787, 815, 824, 866, 868, 888, 929, 944, 950, 982, 1013, 1044, 1078, 1102, 1106, 1129, 1147, 1172, 1186, 1194, 1211, 1228, 1240, 1252, 1286, 1286, 1300, 1316, 1328, 1335, 1344, 1365, 1385, 1396, 1404, 1420, 1455, 1465, 1477, 1486, 1491, 1521, 1540, 1560, 1650, 1673, 2288, 3001, 3014, 3016, 3034, 3054, 3055, 3061, 3074, 3089, 3096, 3168, 3184, 3185, 3582, 3847, 3857
Zero-point energy: 7.520 eV
Entropy at 298.15 K (vibrations below 60 cm^-1 counted as 60): 520.2 J/(mol K)
Rotational constants (GHz): 0.935, 0.264, 0.235

### CC(C)(C)[C@H]1CCC[C@H]([N+](=O)[O-])O1, C9H17NO3

30
C9H17NO3
N 1.81 -1.05 2.18
H 0.87 -0.92 -0.44
H 2.33 2.46 0.17
C -1.16 -0.53 -1.00
C -0.86 -0.49 -2.50
H -2.43 -2.27 -1.19
C -2.31 0.41 -0.68
C 0.75 0.07 2.08
H -0.67 0.53 -2.85
C -1.55 -1.96 -0.62
O 2.69 -0.87 3.01
C 0.11 -0.15 -0.23
H 0.73 2.17 2.03
O -0.23 -0.25 1.17
H -0.74 -2.65 -0.84
H -3.21 0.09 -1.21
H 0.29 0.05 3.07
C 1.90 1.48 0.37
H 2.29 1.49 2.52
C 1.46 1.39 1.82
H -1.71 -0.87 -3.05
H 1.01 1.24 -1.58
O 1.70 -2.03 1.46
H 2.68 0.74 0.17
H 0.01 -1.10 -2.75
H -2.53 0.42 0.39
H -0.05 1.99 -0.39
H -1.78 -2.03 0.44
C 0.70 1.21 -0.54
H -2.10 1.44 -0.99

Frequencies (harmonic, cm-1): 36, 52, 72, 140, 172, 217, 235, 253, 266, 280, 315, 329, 337, 362, 401, 416, 447, 485, 519, 551, 581, 631, 769, 804, 829, 867, 888, 919, 920, 952, 956, 963, 967, 1026, 1037, 1061, 1075, 1099, 1128, 1178, 1209, 1250, 1254, 1270, 1296, 1307, 1333, 1352, 1372, 1377, 1388, 1399, 1401, 1403, 1406, 1419, 1434, 1481, 1487, 1491, 1494, 1496, 1507, 1511, 1516, 1530, 1613, 3027, 3030, 3031, 3032, 3037, 3049, 3060, 3096, 3101, 3102, 3106, 3109, 3111, 3116, 3125, 3133, 3135
Zero-point energy: 7.125 eV
Entropy at 298.15 K (vibrations below 60 cm^-1 counted as 60): 471.1 J/(mol K)
Rotational constants (GHz): 1.377, 0.571, 0.490